**Enthalpies of isomers, computed (isolated molecules, 298.15 K, machine-learned potential, ±0.3 kcal/mol)**

**C13H20O4**

isomer: enthalpy above the lowest of these (kcal/mol)
- COC(=O)[C@@H]1C[C@@H]2C[C@H]3CO[C@@H](C)O[C@@H]3C[C@@H]21: 0.0
- COC(=O)[C@@H]1C[C@H]2C[C@@H]3CO[C@H](C)O[C@H]3C[C@H]21: 0.4
- COC(=O)[C@@H]1C[C@H]2C[C@@H]3CO[C@H](C)O[C@@H]3C[C@@H]21: 5.5
- COC(=O)[C@@H]1C[C@H]2C[C@@H]3CO[C@H](C)O[C@H]3C[C@@H]21: 9.7

**C11H11NO2**

- C(=C\[C@@H]1CO1)/C=N/Oc1ccccc1: 0.0
- C(/C=C/[C@@H]1CO1)=N/Oc1ccccc1: 0.9
- C(=C/[C@@H]1CO1)/C=N/Oc1ccccc1: 1.8
- C(=C/[C@@H]1CO1)/C=N\Oc1ccccc1: 2.9

**C8H9ClO**

- Oc1cccc(CCCl)c1: 0.0
- OCCc1cccc(Cl)c1: 4.4